# Reaction thermochemistry (computed, isolated molecules, 298.15 K, from a machine-learned potential, ±3 kJ/mol)

{"reaction": "CC(=O)OCOC(=O)CS + chlorine (ClCl) ⇌ O=C(CS)OCOC(=O)CCl + hydrogen chloride (Cl)", "reaction_enthalpy_kj_per_mol": -94, "gibbs_energy_of_reaction_kj_per_mol": -88}
{"reaction": "CC(=O)OCOC(=O)CS + water (O) ⇌ acetic acid (CC(=O)O) + O=C(CS)OCO", "reaction_enthalpy_kj_per_mol": -7, "gibbs_energy_of_reaction_kj_per_mol": -11}
{"reaction": "CC(=O)OCOC(=O)CS(C)(=O)=O + chlorine (ClCl) ⇌ CC(=O)OC(Cl)OC(=O)CS(C)(=O)=O + hydrogen chloride (Cl)", "reaction_enthalpy_kj_per_mol": -103, "gibbs_energy_of_reaction_kj_per_mol": -105}
{"reaction": "CC(=O)OCOC(=O)CS(C)(=O)=O + methane (C) ⇌ CC(=O)OCOC(C)=O + dimethyl sulfone (CS(C)(=O)=O)", "reaction_enthalpy_kj_per_mol": 5, "gibbs_energy_of_reaction_kj_per_mol": -10}
{"reaction": "CC(=O)OCOC(=O)CS(C)=O + water (O) ⇌ acetic acid (CC(=O)O) + CS(=O)CC(=O)OCO", "reaction_enthalpy_kj_per_mol": 3, "gibbs_energy_of_reaction_kj_per_mol": -8}
{"reaction": "CC(=O)OCOC(=O)CS(C)=O + chlorine (ClCl) ⇌ CS(=O)CC(=O)OCOC(=O)CCl + hydrogen chloride (Cl)", "reaction_enthalpy_kj_per_mol": -82, "gibbs_energy_of_reaction_kj_per_mol": -82}
{"reaction": "CC(C)(C)CC(=O)OCB(O)O + methane (C) ⇌ CC(=O)OCB(O)O + neopentane (CC(C)(C)C)", "reaction_enthalpy_kj_per_mol": 4, "gibbs_energy_of_reaction_kj_per_mol": -5}
{"reaction": "CC(C)(C)CC(=O)OCB(O)O + chlorine (ClCl) ⇌ CC(C)(CCl)CC(=O)OCB(O)O + hydrogen chloride (Cl)", "reaction_enthalpy_kj_per_mol": -124, "gibbs_energy_of_reaction_kj_per_mol": -119}
{"reaction": "CC(C)(C)CC(=O)OCC(F)(F)F + methane (C) ⇌ ethane (CC) + CC(C)CC(=O)OCC(F)(F)F", "reaction_enthalpy_kj_per_mol": 19, "gibbs_energy_of_reaction_kj_per_mol": 11}
{"reaction": "CC(C)(C)CC(=O)OCC(F)(F)F + water (O) ⇌ CC(C)(C)CC(=O)O + OCC(F)(F)F", "reaction_enthalpy_kj_per_mol": 9, "gibbs_energy_of_reaction_kj_per_mol": 1}
{"reaction": "CC(C)(C)CC(=O)OCC(N)=O + methane (C) ⇌ CCOC(=O)CC(C)(C)C + formamide (NC=O)", "reaction_enthalpy_kj_per_mol": 27, "gibbs_energy_of_reaction_kj_per_mol": 14}
{"reaction": "CC(C)(C)CC(=O)OCC(N)=O + water (O) ⇌ CC(C)(C)CC(=O)O + NC(=O)CO", "reaction_enthalpy_kj_per_mol": 7, "gibbs_energy_of_reaction_kj_per_mol": -4}
{"reaction": "CC(C)(C)CC(=O)OCC1CC1 + water (O) ⇌ CC(C)(C)CC(=O)O + hydroxymethylcyclopropane (OCC1CC1)", "reaction_enthalpy_kj_per_mol": 20, "gibbs_energy_of_reaction_kj_per_mol": 12}
{"reaction": "CC(C)(C)CC(=O)OCC1CC1 + methane (C) ⇌ ethane (CC) + CC(C)CC(=O)OCC1CC1", "reaction_enthalpy_kj_per_mol": 21, "gibbs_energy_of_reaction_kj_per_mol": 14}
{"reaction": "CC(C)(C)CC(=O)OCC=O + chlorine (ClCl) ⇌ CC(C)(C)C(Cl)C(=O)OCC=O + hydrogen chloride (Cl)", "reaction_enthalpy_kj_per_mol": -109, "gibbs_energy_of_reaction_kj_per_mol": -106}
{"reaction": "CC(C)(C)CC(=O)OCC=O + methanol (CO) ⇌ COC(O)COC(=O)CC(C)(C)C", "reaction_enthalpy_kj_per_mol": -58, "gibbs_energy_of_reaction_kj_per_mol": -4}